## Bond dissociation enthalpy by substituent, calculated (gas phase, 298.15 K, machine-learned potential, ±1.9 kJ/mol)

| substituent | molecule | product | bond dissociation enthalpy (kJ/mol) |
| --- | --- | --- | --- |
| hydroxymethyl | NC(CO)C(=O)NCS | NC(CO)C(=O)N[CH]S + [H] | 383.3 |
| methoxy | COC(N)C(=O)NCS | COC(N)C(=O)N[CH]S + [H] | 383.6 |
| cyclopropyl | NC(C(=O)NCS)C1CC1 | NC(C(=O)N[CH]S)C1CC1 + [H] | 383.9 |
| carboxy | NC(C(=O)O)C(=O)NCS | NC(C(=O)O)C(=O)N[CH]S + [H] | 384.4 |
| chloro | NC(Cl)C(=O)NCS | NC(Cl)C(=O)N[CH]S + [H] | 384.5 |
| hydroxy | NC(O)C(=O)NCS | NC(O)C(=O)N[CH]S + [H] | 385.4 |
| fluoro | NC(F)C(=O)NCS | NC(F)C(=O)N[CH]S + [H] | 385.6 |
| methoxycarbonyl | COC(=O)C(N)C(=O)NCS | COC(=O)C(N)C(=O)N[CH]S + [H] | 385.7 |
| methylthio | CSC(N)C(=O)NCS | CSC(N)C(=O)N[CH]S + [H] | 385.7 |
| isopropyl | CC(C)C(N)C(=O)NCS | CC(C)C(N)C(=O)N[CH]S + [H] | 385.8 |
| benzyl | NC(Cc1ccccc1)C(=O)NCS | NC(Cc1ccccc1)C(=O)N[CH]S + [H] | 388.9 |
| aminomethyl | NCC(N)C(=O)NCS | NCC(N)C(=O)N[CH]S + [H] | 393.4 |

| substituent | molecule | product | bond dissociation enthalpy (kJ/mol) |
| --- | --- | --- | --- |
| 4-nitrophenyl | O=[N+]([O-])c1ccc(C(O)CCl)cc1 | O=[N+]([O-])c1ccc([CH]CCl)cc1 + [OH] | 352.4 |
| methylthio | CSC(O)CCl | CS[CH]CCl + [OH] | 368.8 |
| silyl | OC([SiH3])CCl | [OH] + [SiH3][CH]CCl | 376.1 |
| H | OCCCl | [OH] + [CH2]CCl | 396.9 |
| methyl | CC(O)CCl | C[CH]CCl + [OH] | 399.1 |
| chloromethyl | OC(CCl)CCl | [OH] + ClC[CH]CCl | 399.3 |
| bromo | OC(Br)CCl | [OH] + ClC[CH]Br | 400.5 |
| methoxymethyl | COCC(O)CCl | COC[CH]CCl + [OH] | 402.7 |
| aminomethyl | NCC(O)CCl | NC[CH]CCl + [OH] | 404.4 |
| methoxy | COC(O)CCl | CO[CH]CCl + [OH] | 404.8 |
| hydroxymethyl | OCC(O)CCl | OC[CH]CCl + [OH] | 407.7 |

| substituent | molecule | product | bond dissociation enthalpy (kJ/mol) |
| --- | --- | --- | --- |
| tert-butyl | CC(C)(C)CC(=O)c1cccc(N)c1 | CC(C)(C)CC(=O)c1[c]ccc(N)c1 + [H] | 470.2 |
| fluoro | Nc1cccc(C(=O)CF)c1 | Nc1cc[c]c(C(=O)CF)c1 + [H] | 470.4 |
| isopropyl | CC(C)CC(=O)c1cccc(N)c1 | CC(C)CC(=O)c1[c]ccc(N)c1 + [H] | 471.5 |
| benzyl | Nc1cccc(C(=O)CCc2ccccc2)c1 | Nc1cc[c]c(C(=O)CCc2ccccc2)c1 + [H] | 471.7 |
| ethyl | CCCC(=O)c1cccc(N)c1 | CCCC(=O)c1[c]ccc(N)c1 + [H] | 471.9 |
| cyano | N#CCC(=O)c1cccc(N)c1 | N#CCC(=O)c1[c]ccc(N)c1 + [H] | 472.1 |
| nitro | Nc1cccc(C(=O)C[N+](=O)[O-])c1 | Nc1cc[c]c(C(=O)C[N+](=O)[O-])c1 + [H] | 472.1 |
| mercapto | Nc1cccc(C(=O)CS)c1 | Nc1cc[c]c(C(=O)CS)c1 + [H] | 472.1 |
| aminomethyl | NCCC(=O)c1cccc(N)c1 | NCCC(=O)c1[c]ccc(N)c1 + [H] | 472.1 |
| H | CC(=O)c1cccc(N)c1 | CC(=O)c1[c]ccc(N)c1 + [H] | 472.3 |
| bromo | Nc1cccc(C(=O)CBr)c1 | Nc1cc[c]c(C(=O)CBr)c1 + [H] | 472.5 |
| hydroxymethyl | Nc1cccc(C(=O)CCO)c1 | Nc1cc[c]c(C(=O)CCO)c1 + [H] | 472.6 |